Electron affinities of radicals (calculated, gas phase, 298.15 K, from a machine-learned potential, ±0.02 eV)

{"radical": "[NH]c1ccc([N+](=O)[O-])nc1", "anion": "[NH-]c1ccc([N+](=O)[O-])nc1", "electron_affinity_ev": 2.937}
{"radical": "[O]C(=O)c1ccc(Br)cn1", "anion": "O=C([O-])c1ccc(Br)cn1", "electron_affinity_ev": 3.771}
{"radical": "[O]C(=O)c1ccc(Br)nc1", "anion": "O=C([O-])c1ccc(Br)nc1", "electron_affinity_ev": 4.085}